**Calculated bonds broken and formed (isolated molecules, 298.15 K, bond dissociation enthalpies in kcal/mol, machine-learned potential, ±0.5 kcal/mol)**

CCC=CCC#N + hydrogen peroxide, OO -> water, O + CC(O)C=CCC#N: ΔH -64.5 kcal/mol
  broken: H-C in CCC=CCC#N 85.4, O-O in hydrogen peroxide, OO 50.1
  formed: H-O in water, O 118.6, C-O in CC(O)C=CCC#N 81.4

NCC1CCCOC1 + water, O -> NCC1(O)CCCOC1 + hydrogen, [H][H]: ΔH 14.0 kcal/mol
  broken: C-H in NCC1CCCOC1 98.7, O-H in water, O 118.6
  formed: C-O in NCC1(O)CCCOC1 99.2, H-H in hydrogen, [H][H] 104.1

C#CCSCS(C)(=O)=O + hydrogen peroxide, OO -> C#CCSCO + CS(=O)(=O)O: ΔH -63.5 kcal/mol
  broken: C-S in C#CCSCS(C)(=O)=O 65.9, O-O in hydrogen peroxide, OO 50.1
  formed: C-O in C#CCSCO 89.1, S-O in CS(=O)(=O)O 90.4

COC(C)Cl + hydrogen sulfide, S -> COC(Cl)CS + hydrogen, [H][H]: ΔH 13.7 kcal/mol
  broken: C-H in COC(C)Cl 102.4, S-H in hydrogen sulfide, S 90.9
  formed: C-S in COC(Cl)CS 75.5, H-H in hydrogen, [H][H] 104.1

CCc1cc(F)on1 + bromine, BrBr -> hydrogen bromide, Br + CC(Br)c1cc(F)on1: ΔH -10.7 kcal/mol
  broken: H-C in CCc1cc(F)on1 90.5, Br-Br in bromine, BrBr 46.0
  formed: H-Br in hydrogen bromide, Br 87.2, C-Br in CC(Br)c1cc(F)on1 60.0